## Bond lengths and angles, computed (isolated molecules, atoms numbered as in the SMILES, hydrogens last)

### CC(C)COC(=O)CP(C)C

{"bond": "C1-C2", "length_angstrom": 1.524}
{"bond": "C2-C3", "length_angstrom": 1.523}
{"bond": "C2-C4", "length_angstrom": 1.513}
{"bond": "C4-O5", "length_angstrom": 1.437}
{"bond": "O5-C6", "length_angstrom": 1.345}
{"bond": "C6=O7", "length_angstrom": 1.208}
{"bond": "C6-C8", "length_angstrom": 1.494}
{"bond": "C8-P9", "length_angstrom": 1.864}
{"bond": "P9-C10", "length_angstrom": 1.837}
{"bond": "P9-C11", "length_angstrom": 1.833}
{"bond": "C1-H12", "length_angstrom": 1.090}
{"bond": "C1-H13", "length_angstrom": 1.089}
{"bond": "C1-H14", "length_angstrom": 1.091}
{"bond": "C2-H15", "length_angstrom": 1.093}
{"bond": "C3-H16", "length_angstrom": 1.088}
{"bond": "C3-H17", "length_angstrom": 1.092}
{"bond": "C3-H18", "length_angstrom": 1.089}
{"bond": "C4-H19", "length_angstrom": 1.091}
{"bond": "C4-H20", "length_angstrom": 1.091}
{"bond": "C8-H21", "length_angstrom": 1.089}
{"bond": "C8-H22", "length_angstrom": 1.088}
{"bond": "C10-H23", "length_angstrom": 1.091}
{"bond": "C10-H24", "length_angstrom": 1.089}
{"bond": "C10-H25", "length_angstrom": 1.089}
{"bond": "C11-H26", "length_angstrom": 1.089}
{"bond": "C11-H27", "length_angstrom": 1.090}
{"bond": "C11-H28", "length_angstrom": 1.089}

{"angle": "C1-C2-C3", "value_degrees": 111.1}
{"angle": "C1-C2-C4", "value_degrees": 108.9}
{"angle": "C3-C2-C4", "value_degrees": 111.2}
{"angle": "C2-C4-O5", "value_degrees": 108.2}
{"angle": "C4-O5-C6", "value_degrees": 115.0}
{"angle": "O5-C6-O7", "value_degrees": 123.2}
{"angle": "O5-C6-C8", "value_degrees": 111.4}
{"angle": "O7-C6-C8", "value_degrees": 125.3}
{"angle": "C6-C8-P9", "value_degrees": 113.3}
{"angle": "C8-P9-C10", "value_degrees": 100.7}
{"angle": "C8-P9-C11", "value_degrees": 100.5}
{"angle": "C10-P9-C11", "value_degrees": 99.2}

### Cc1ccc(C/N=C\C(F)(F)F)cc1

{"bond": "C1-C2", "length_angstrom": 1.502}
{"bond": "C2:C3", "length_angstrom": 1.391}
{"bond": "C3:C4", "length_angstrom": 1.393}
{"bond": "C4:C5", "length_angstrom": 1.389}
{"bond": "C5-C6", "length_angstrom": 1.506}
{"bond": "C6-N7", "length_angstrom": 1.462}
{"bond": "N7=C8", "length_angstrom": 1.263}
{"bond": "C8-C9", "length_angstrom": 1.521}
{"bond": "C9-F10", "length_angstrom": 1.334}
{"bond": "C9-F11", "length_angstrom": 1.337}
{"bond": "C9-F12", "length_angstrom": 1.337}
{"bond": "C5:C13", "length_angstrom": 1.395}
{"bond": "C13:C14", "length_angstrom": 1.386}
{"bond": "C14:C2", "length_angstrom": 1.398}
{"bond": "C1-H15", "length_angstrom": 1.088}
{"bond": "C1-H16", "length_angstrom": 1.090}
{"bond": "C1-H17", "length_angstrom": 1.089}
{"bond": "C3-H18", "length_angstrom": 1.082}
{"bond": "C4-H19", "length_angstrom": 1.082}
{"bond": "C6-H20", "length_angstrom": 1.089}
{"bond": "C6-H21", "length_angstrom": 1.090}
{"bond": "C8-H22", "length_angstrom": 1.086}
{"bond": "C13-H23", "length_angstrom": 1.082}
{"bond": "C14-H24", "length_angstrom": 1.083}

{"angle": "C1-C2-C3", "value_degrees": 121.3}
{"angle": "C1-C2-C14", "value_degrees": 120.5}
{"angle": "C3-C2-C14", "value_degrees": 118.2}
{"angle": "C2-C3-C4", "value_degrees": 121.0}
{"angle": "C3-C4-C5", "value_degrees": 120.5}
{"angle": "C4-C5-C6", "value_degrees": 120.6}
{"angle": "C4-C5-C13", "value_degrees": 118.8}
{"angle": "C6-C5-C13", "value_degrees": 120.5}
{"angle": "C5-C6-N7", "value_degrees": 109.0}
{"angle": "C6-N7-C8", "value_degrees": 121.4}
{"angle": "N7-C8-C9", "value_degrees": 127.2}
{"angle": "C8-C9-F10", "value_degrees": 109.6}
{"angle": "C8-C9-F11", "value_degrees": 112.3}
{"angle": "C8-C9-F12", "value_degrees": 112.3}

### O[C@H](c1nnns1)[C@H]1CCCNC1

{"bond": "O1-C2", "length_angstrom": 1.420}
{"bond": "C2-C3", "length_angstrom": 1.500}
{"bond": "C3:N4", "length_angstrom": 1.309}
{"bond": "N4:N5", "length_angstrom": 1.359}
{"bond": "N5:N6", "length_angstrom": 1.276}
{"bond": "N6:S7", "length_angstrom": 1.682}
{"bond": "C2-C8", "length_angstrom": 1.525}
{"bond": "C8-C9", "length_angstrom": 1.527}
{"bond": "C9-C10", "length_angstrom": 1.525}
{"bond": "C10-C11", "length_angstrom": 1.525}
{"bond": "C11-N12", "length_angstrom": 1.458}
{"bond": "N12-C13", "length_angstrom": 1.455}
{"bond": "S7:C3", "length_angstrom": 1.698}
{"bond": "C13-C8", "length_angstrom": 1.534}
{"bond": "O1-H14", "length_angstrom": 0.960}
{"bond": "C2-H15", "length_angstrom": 1.094}
{"bond": "C8-H16", "length_angstrom": 1.097}
{"bond": "C9-H17", "length_angstrom": 1.095}
{"bond": "C9-H18", "length_angstrom": 1.091}
{"bond": "C10-H19", "length_angstrom": 1.094}
{"bond": "C10-H20", "length_angstrom": 1.091}
{"bond": "C11-H21", "length_angstrom": 1.089}
{"bond": "C11-H22", "length_angstrom": 1.094}
{"bond": "N12-H23", "length_angstrom": 1.012}
{"bond": "C13-H24", "length_angstrom": 1.087}
{"bond": "C13-H25", "length_angstrom": 1.096}

{"angle": "O1-C2-C3", "value_degrees": 110.4}
{"angle": "O1-C2-C8", "value_degrees": 107.2}
{"angle": "C3-C2-C8", "value_degrees": 111.9}
{"angle": "C2-C3-N4", "value_degrees": 123.4}
{"angle": "C2-C3-S7", "value_degrees": 124.9}
{"angle": "N4-C3-S7", "value_degrees": 111.6}
{"angle": "C3-N4-N5", "value_degrees": 111.3}
{"angle": "N4-N5-N6", "value_degrees": 115.8}
{"angle": "N5-N6-S7", "value_degrees": 111.1}
{"angle": "N6-S7-C3", "value_degrees": 90.1}
{"angle": "C2-C8-C9", "value_degrees": 112.2}
{"angle": "C2-C8-C13", "value_degrees": 109.8}
{"angle": "C9-C8-C13", "value_degrees": 109.9}
{"angle": "C8-C9-C10", "value_degrees": 110.5}

### O[C@H](c1nnns1)[C@@H]1CCCNC1

{"bond": "O1-C2", "length_angstrom": 1.409}
{"bond": "C2-C3", "length_angstrom": 1.502}
{"bond": "C3:N4", "length_angstrom": 1.308}
{"bond": "N4:N5", "length_angstrom": 1.358}
{"bond": "N5:N6", "length_angstrom": 1.272}
{"bond": "N6:S7", "length_angstrom": 1.688}
{"bond": "C2-C8", "length_angstrom": 1.530}
{"bond": "C8-C9", "length_angstrom": 1.526}
{"bond": "C9-C10", "length_angstrom": 1.526}
{"bond": "C10-C11", "length_angstrom": 1.519}
{"bond": "C11-N12", "length_angstrom": 1.459}
{"bond": "N12-C13", "length_angstrom": 1.458}
{"bond": "S7:C3", "length_angstrom": 1.695}
{"bond": "C13-C8", "length_angstrom": 1.524}
{"bond": "O1-H14", "length_angstrom": 0.964}
{"bond": "C2-H15", "length_angstrom": 1.097}
{"bond": "C8-H16", "length_angstrom": 1.097}
{"bond": "C9-H17", "length_angstrom": 1.092}
{"bond": "C9-H18", "length_angstrom": 1.092}
{"bond": "C10-H19", "length_angstrom": 1.090}
{"bond": "C10-H20", "length_angstrom": 1.092}
{"bond": "C11-H21", "length_angstrom": 1.101}
{"bond": "C11-H22", "length_angstrom": 1.089}
{"bond": "N12-H23", "length_angstrom": 1.011}
{"bond": "C13-H24", "length_angstrom": 1.099}
{"bond": "C13-H25", "length_angstrom": 1.091}

{"angle": "O1-C2-C3", "value_degrees": 110.3}
{"angle": "O1-C2-C8", "value_degrees": 110.8}
{"angle": "C3-C2-C8", "value_degrees": 111.5}
{"angle": "C2-C3-N4", "value_degrees": 121.4}
{"angle": "C2-C3-S7", "value_degrees": 127.2}
{"angle": "N4-C3-S7", "value_degrees": 111.4}
{"angle": "C3-N4-N5", "value_degrees": 111.8}
{"angle": "N4-N5-N6", "value_degrees": 115.7}
{"angle": "N5-N6-S7", "value_degrees": 110.9}
{"angle": "N6-S7-C3", "value_degrees": 90.2}
{"angle": "C2-C8-C9", "value_degrees": 112.6}
{"angle": "C2-C8-C13", "value_degrees": 110.0}
{"angle": "C9-C8-C13", "value_degrees": 110.2}
{"angle": "C8-C9-C10", "value_degrees": 110.7}